Calculated bond strengths (isolated molecules, 298.15 K, ±2 kJ/mol):

FN1CCN(C(F)(F)F)CC1:

bond: radicals formed | bond dissociation enthalpy (kJ/mol)
C-F: F[C](F)N1CCN(F)CC1 + fluorine atom, [F] | 524
C-H: FN1[CH]CN(C(F)(F)F)CC1 + hydrogen atom, [H] | 409
C-N: FN1CC[N]CC1 + F[C](F)F | 403
C-H: FN1C[CH]N(C(F)(F)F)CC1 + hydrogen atom, [H] | 403
F-N: fluorine atom, [F] + FC(F)(F)N1CC[N]CC1 | 301

C1CNc2nn[nH]c2C1:

C-H: [CH]1CNc2nn[nH]c2C1 + hydrogen atom, [H] | 420
C-H: [CH]1CCc2[nH]nnc2N1 + hydrogen atom, [H] | 382
N-H: C1C[N]c2nn[nH]c2C1 + hydrogen atom, [H] | 365
N-H: C1CNC2=C(C1)[N]N=N2 + hydrogen atom, [H] | 360
C-H: [CH]1CCNc2nn[nH]c21 + hydrogen atom, [H] | 354

CC(C)c1cc(C#N)cc(-c2ccccc2)c1:

C-C: CC(C)c1c[c]cc(-c2ccccc2)c1 + [C]#N | 561
C-C: CC(C)c1c[c]cc(C#N)c1 + phenyl radical, [c]1ccccc1 | 496
C-H: CC(C)c1cc(C#N)[c]c(-c2ccccc2)c1 + hydrogen atom, [H] | 480
C-H: CC(C)c1[c]c(C#N)cc(-c2ccccc2)c1 + hydrogen atom, [H] | 477
C-H: CC(C)c1cc(C#N)cc(-c2cc[c]cc2)c1 + hydrogen atom, [H] | 473
C-H: CC(C)c1cc(C#N)cc(-c2c[c]ccc2)c1 + hydrogen atom, [H] | 472
C-H: CC(C)c1cc(C#N)cc(-c2[c]cccc2)c1 + hydrogen atom, [H] | 471
C-H: CC(C)c1[c]c(-c2ccccc2)cc(C#N)c1 + hydrogen atom, [H] | 469
C-C: isopropyl radical, C[CH]C + N#Cc1c[c]cc(-c2ccccc2)c1 | 427
C-H: [CH2]C(C)c1cc(C#N)cc(-c2ccccc2)c1 + hydrogen atom, [H] | 425
C-H: C[C](C)c1cc(C#N)cc(-c2ccccc2)c1 + hydrogen atom, [H] | 364
C-C: methyl radical, [CH3] + C[CH]c1cc(C#N)cc(-c2ccccc2)c1 | 322

C=CC(SC=CC(C)(C)C)C(=C)C:

C-H: [CH]=C(C)C(C=C)SC=CC(C)(C)C + hydrogen atom, [H] | 469
C-H: [CH]=CC(SC=CC(C)(C)C)C(=C)C + hydrogen atom, [H] | 466
C-H: C=CC(SC=[C]C(C)(C)C)C(=C)C + hydrogen atom, [H] | 452
C-H: C=[C]C(SC=CC(C)(C)C)C(=C)C + hydrogen atom, [H] | 444
C-H: C=CC(S[C]=CC(C)(C)C)C(=C)C + hydrogen atom, [H] | 428
C-H: [CH2]C(C)(C)C=CSC(C=C)C(=C)C + hydrogen atom, [H] | 428
C-C: C=[C]C(C=C)SC=CC(C)(C)C + methyl radical, [CH3] | 418
C-C: [CH]=CSC(C=C)C(=C)C + tert-butyl radical, C[C](C)C | 412
C-H: [CH2]C(=C)C(C=C)SC=CC(C)(C)C + hydrogen atom, [H] | 374
C-S: C=CC([S])C(=C)C + [CH]=CC(C)(C)C | 362
C-C: vinyl radical, [CH]=C + C=C(C)[CH]SC=CC(C)(C)C | 349
C-C: C=C[CH]SC=CC(C)(C)C + C=[C]C | 335
C-H: C=C[C](SC=CC(C)(C)C)C(=C)C + hydrogen atom, [H] | 328
C-C: C=CC(SC=C[C](C)C)C(=C)C + methyl radical, [CH3] | 297
C-S: C=C[CH]C(=C)C + CC(C)(C)C=C[S] | 181